Distorted molecules, calculated positions (Å) and forces (kcal/mol/Å, ±0.2). Atoms in the order of the SMILES, hydrogens last

## N#CC[C@@](N)(O)c1ccccc1

Energy above the relaxed shape: 16.7 kcal/mol

{"atoms": ["N", "C", "C", "C", "N", "O", "C", "C", "C", "C", "C", "C", "H", "H", "H", "H", "H", "H", "H", "H", "H", "H"],
 "positions": [[-0.971, -4.237, 0.68], [-0.398, -3.353, 0.533], [0.32, -1.991, 0.318], [-0.73, -0.866, 0.177], [-1.536, -1.143, -0.983], [-1.471, -0.772, 1.386], [-0.003, 0.452, -0.001], [0.534, 0.778, -1.247], [1.242, 1.962, -1.417], [1.418, 2.83, -0.345], [0.886, 2.506, 0.897], [0.179, 1.321, 1.072], [0.935, -2.038, -0.577], [0.952, -1.776, 1.176], [-2.002, -2.039, -0.899], [-2.241, -0.427, -1.088], [-1.941, -1.602, 1.512], [0.382, 0.107, -2.08], [1.651, 2.207, -2.387], [1.967, 3.752, -0.478], [1.017, 3.179, 1.733], [-0.241, 1.072, 2.034]],
 "forces": [[-179.7, -278.7, 46.4], [204.6, 325.2, -53.8], [-21.8, -34.8, 6.0], [0.7, -5.8, 1.0], [-0.2, 0.0, -0.5], [-0.7, 0.5, 0.6], [0.6, 0.1, -0.5], [0.1, 0.3, 0.6], [-0.2, -0.3, -0.6], [0.5, 0.4, 0.0], [0.2, 0.5, 0.0], [-0.1, -0.6, 0.3], [-1.6, -3.4, 0.2], [-1.8, -3.4, 0.5], [0.0, 0.0, 0.0], [-0.4, 0.3, -0.2], [0.3, 0.3, 0.0], [-0.1, 0.0, -0.1], [-0.1, 0.0, 0.4], [-0.3, -0.4, 0.1], [-0.1, -0.1, 0.0], [0.0, 0.0, -0.2]]}

## C[C@@H](OC(F)(F)F)C(=O)O

Energy above the relaxed shape: 4.7 kcal/mol

{"atoms": ["C", "C", "O", "C", "F", "F", "F", "C", "O", "O", "H", "H", "H", "H", "H"],
 "positions": [[0.208, 1.813, -0.129], [-0.201, 0.399, -0.227], [1.011, -0.422, -0.375], [0.855, -1.609, -0.989], [1.97, -2.243, -0.897], [-0.119, -2.341, -0.412], [0.459, -1.5, -2.239], [-0.973, 0.023, 1.01], [-2.193, 0.159, 1.056], [-0.214, -0.478, 2.005], [0.869, 1.921, 0.711], [0.692, 2.136, -1.057], [-0.685, 2.421, -0.021], [-0.852, 0.213, -1.079], [-0.829, -0.641, 2.776]],
 "forces": [[3.2, 18.3, -18.7], [11.1, -37.7, -9.3], [-13.2, 19.0, 1.3], [-38.2, 15.9, 27.3], [26.7, -17.9, -6.4], [1.6, -3.8, 8.5], [7.0, 5.6, -25.4], [-43.8, -15.8, 6.9], [46.6, -1.6, 5.6], [-29.0, 5.1, 18.0], [6.8, 7.6, 6.9], [2.3, -2.9, 6.6], [-0.4, 2.2, 5.9], [-0.3, 0.9, 0.8], [19.7, 5.1, -28.1]]}